**Proton affinities (computed, isolated molecules, 298.15 K, machine-learned potential, ±2 kJ/mol)**

**Cc1csc(C(C)C)n1**

ion formed: atom; proton affinity (kJ/mol)
- Cc1csc(C(C)C)[nH+]1: N; 945.4

**SC1CC=CCC1**

- [SH2+]C1CC=CCC1: S; 819.0

**CC(=O)CC=CN(C)C**

- CC(=O)CC=C[NH+](C)C: N; 969.9
- CC(=[OH+])CC=CN(C)C: O; 896.5

**C=CNC(C=C)CCO**

- C=C[NH2+]C(C=C)CCO: N; 951.4